**Calculated bonds broken and formed (isolated molecules, 298.15 K, bond dissociation enthalpies in kJ/mol, ±2 kJ/mol)**

(4-aminophenyl)acetylene, C#Cc1ccc(N)cc1 + hydrogen bromide, Br -> C#Cc1ccc(Br)cc1 + ammonia, N
Broken: C-N in (4-aminophenyl)acetylene, C#Cc1ccc(N)cc1 439.0, Br-H in hydrogen bromide, Br 364.7
Formed: C-Br in C#Cc1ccc(Br)cc1 343.6, N-H in ammonia, N 448.6
ΔH = 803.7 - 792.2 = 11.5 kJ/mol

ethynylbenzene, C#Cc1ccccc1 + bromine, BrBr -> hydrogen bromide, Br + C#Cc1cccc(Br)c1
Broken: H-C in ethynylbenzene, C#Cc1ccccc1 472.2, Br-Br in bromine, BrBr 192.5
Formed: H-Br in hydrogen bromide, Br 364.7, C-Br in C#Cc1cccc(Br)c1 342.3
ΔH = 664.7 - 707.0 = -42.3 kJ/mol

2-ethynylthiophene, C#Cc1cccs1 + hydrogen peroxide, OO -> hydroxyacetylene, C#CO + 2-hydroxythiophene, Oc1cccs1
Broken: C-C in 2-ethynylthiophene, C#Cc1cccs1 604.1, O-O in hydrogen peroxide, OO 209.5
Formed: C-O in hydroxyacetylene, C#CO 512.3, C-O in 2-hydroxythiophene, Oc1cccs1 462.6
ΔH = 813.6 - 974.9 = -161.3 kJ/mol